# Proton affinities, calculated (gas phase, 298.15 K, ±0.5 kcal/mol)

## N#CC#CCC1CCC1

ion formed: atom | proton affinity (kcal/mol)
[NH+]#CC#CCC1CCC1: N | 192.0

## N#CCC#CCBr

[NH+]#CCC#CCBr: N | 184.5

## N#CCC#CCC(N)=O

N#CCC#CCC(N)=[OH+]: O | 205.3

## N#CCC#CCF

[NH+]#CCC#CCF: N | 183.2

## N#CCC#CCO

[NH+]#CCC#CCO: N | 185.3
N#CCC#CC[OH2+]: O | 178.7

## N#CCC#CCc1ccccc1

[NH+]#CCC#CCc1ccccc1: N | 189.8